# Calculated conformers (isolated molecules, atoms numbered as in the SMILES, hydrogens last, machine-learned potential, ±0.1 kcal/mol)

## C[Si](C)(C)[C@H]1O[C@H]1CCl

conformer: shape, relative energy (kcal/mol)
1: C1-Si2-C5-O6 -47°; O6-C7-C8-Cl9 151°, 0.00
2: C1-Si2-C5-O6 -127°; O6-C7-C8-Cl9 -82°, 1.42
3: C1-Si2-C5-O6 10°; O6-C7-C8-Cl9 34°, 4.39

## C[Si](C)(C)[C@H]1O[C@@H]1CCl

1: C1-Si2-C5-O6 -169°; O6-C7-C8-Cl9 -160°, 0.00
2: C1-Si2-C5-O6 -50°; O6-C7-C8-Cl9 83°, 0.60

## C[Si](C)(C)[C@H]1O[C@H]1Oc1ccccc1

1: C1-Si2-C5-O6 106°; O6-C7-O8-C9 -81°; C7-O8-C9-C10 -165°, 0.00
2: C1-Si2-C5-O6 76°; O6-C7-O8-C9 157°; C7-O8-C9-C10 179°, 1.28

## C[Si](C)(C)[C@H]1O[C@H]1c1ccc(N)cc1

1: C1-Si2-C5-O6 88°; O6-C7-C8-C9 -26°; C10-C11-N12-H28 -156°, 0.00
2: C1-Si2-C5-O6 88°; O6-C7-C8-C9 -26°; C10-C11-N12-H28 156°, 0.02
3: C1-Si2-C5-O6 -24°; O6-C7-C8-C9 -20°; C10-C11-N12-H28 -26°, 0.07
4: C1-Si2-C5-O6 131°; O6-C7-C8-C9 -3°; C10-C11-N12-H28 27°, 0.19

## Cc1ccc([C@H]2O[C@@H]2B(O)O)cc1

1: C4-C5-C6-O7 158°; O7-C8-B9-O10 174°; C8-B9-O10-H21 179°; C8-B9-O11-H22 6°; hydrogen bond O11-H···O7 2.24 Å, 0.00
2: C4-C5-C6-O7 -127°; O7-C8-B9-O10 -7°; C8-B9-O10-H21 5°; C8-B9-O11-H22 180°; hydrogen bond O10-H···O7 2.23 Å, 2.18
3: C4-C5-C6-O7 163°; O7-C8-B9-O10 155°; C8-B9-O10-H21 -3°; C8-B9-O11-H22 -178°, 3.88
4: C4-C5-C6-O7 -21°; O7-C8-B9-O10 -29°; C8-B9-O10-H21 -180°; C8-B9-O11-H22 177°, 6.03
5: C4-C5-C6-O7 -123°; O7-C8-B9-O10 152°; C8-B9-O10-H21 177°; C8-B9-O11-H22 180°, 8.46

## Cc1ccc([C@H]2O[C@@H]2[C@@H]2CO2)cc1

1: C4-C5-C6-O7 161°; O7-C8-C9-C10 23°, 0.00
2: C4-C5-C6-O7 -19°; O7-C8-C9-C10 169°, 0.69
3: C4-C5-C6-O7 -19°; O7-C8-C9-C10 -59°, 2.59